## Tautomers, computed (gas phase, 298.15 K, ±1.4 to 4 kJ/mol)

| tautomer A | tautomer B | ΔH (A to B) (kJ/mol) | ΔG (A to B) (kJ/mol) | B at equilibrium (%) |
| --- | --- | --- | --- | --- |
| N#Cc1csc(O)n1 | N#Cc1csc(=O)[nH]1 | -25.8 | -26.9 | >99 |
| COC(=O)C1CCCC1Br | COC(O)=C1CCCC1Br | 91.1 | 90.6 | <1 |
| C#CN1CCC(O)CC1=O | C#CN1CCC(O)C=C1O | 72.2 | 68.9 | <1 |
| OCc1cc(O)no1 | O=c1cc(CO)o[nH]1 | 15.5 | 16.7 | <1 |
| CSCNS(=O)(=O)C[N+](=O)[O-] | CSCNS(=O)(=O)C=[N+]([O-])O | 59.2 | 56.2 | <1 |
| O=C(Nc1c[nH]cn1)C1CNCC2Cc3nncnc3CCC21 | O=C(Nc1cnc[nH]1)C1CNCC2Cc3nncnc3CCC21 | 11.9 | 15.2 | <1 |
| O=C(Nc1c[nH]cn1)C1CNCC2Cc3nncnc3CCC21 | OC(Nc1cnc[nH]1)=C1CNCC2Cc3nncnc3CCC12 | 135.4 | 134.9 | <1 |
| O=C(Nc1c[nH]cn1)C1CNCC2Cc3nncnc3CCC21 | OC(=Nc1cnc[nH]1)C1CNCC2Cc3nncnc3CCC21 | 77.1 | 77.4 | <1 |
| O=C(Nc1c[nH]cn1)C1CNCC2Cc3nncnc3CCC21 | OC(Nc1c[nH]cn1)=C1CNCC2Cc3nncnc3CCC12 | 127.1 | 127.2 | <1 |
| CC(=O)C(C)=C=O | C=C(O)C(C)=C=O | 65.1 | 69.5 | <1 |
| CCCC(=O)OC(C)C | CCC=C(O)OC(C)C | 118.3 | 116.2 | <1 |
| CN(C)CC(=O)N(C)CC#N | CN(C)C=C(O)N(C)CC#N | 73.0 | 75.8 | <1 |
| CCCOCC=O | CCCOC=CO | 19.7 | 23.2 | <1 |
| COc1ccc(N)[nH]1 | COC1=CCC(N)=N1 | -4.5 | 0.2 | 48 |
| COc1ccc(N)[nH]1 | COC1=NC(=N)CC1 | -41.3 | -38.5 | >99 |
| COc1ccc(N)[nH]1 | COC1=NC(N)=CC1 | -11.3 | -7.2 | 95 |
| COc1ccc(N)[nH]1 | COC1=CCC(=N)N1 | 8.1 | 11.6 | <1 |
| CCc1c[nH]c(C)n1 | C=C1NC=C(CC)N1 | 113.5 | 116.4 | <1 |
| CCc1c[nH]c(C)n1 | CCc1cnc(C)[nH]1 | 3.8 | 3.9 | 17 |